Deprotonation enthalpies (computed, gas phase, 298.15 K, machine-learned potential, ±0.5 kcal/mol)

SC1C=C1Br:

ion formed,atom,deprotonation enthalpy (kcal/mol)
[S-]C1C=C1Br,S,344.2

COCOC(=O)c1cccc(S)c1:

ion formed,atom,deprotonation enthalpy (kcal/mol)
COCOC(=O)c1cccc([S-])c1,S,333.9